Computed reaction thermochemistry (isolated molecules, 298.15 K, ±2 to 4 kJ/mol)

reaction,type,ΔH (kJ/mol),ΔG (kJ/mol)
NC(=O)c1csnn1 ⇌ N#Cc1csnn1 + O (water),reverse of the addition of water to the C≡N bond,105,58
N#Cc1nnsc1Cl + Cl (hydrogen chloride) ⇌ N#Cc1csnn1 + ClCl (chlorine),reverse of the chlorination of the aromatic ring,92,91
C#N (hydrogen cyanide) + Cc1csnn1 ⇌ N#Cc1csnn1 + C (methane),reverse of the exchange of groups with methane,-9,-5
N#Cc1nnsc1[N+](=O)[O-] + O (water) ⇌ N#Cc1csnn1 + O[N+](=O)[O-] (nitric acid),reverse of the nitration of the aromatic ring with nitric acid,61,56
C#N (hydrogen cyanide) + Cc1n[nH]cc1N ⇌ N#Cc1n[nH]cc1N + C (methane),reverse of the exchange of groups with methane,-32,-27
N#Cc1n[nH]c([N+](=O)[O-])c1N + O (water) ⇌ N#Cc1n[nH]cc1N + O[N+](=O)[O-] (nitric acid),reverse of the nitration of the aromatic ring with nitric acid,122,115
N#Cc1n[nH]c(Cl)c1N + Cl (hydrogen chloride) ⇌ N#Cc1n[nH]cc1N + ClCl (chlorine),reverse of the chlorination of the aromatic ring,109,107
NC(=O)c1n[nH]cc1N ⇌ N#Cc1n[nH]cc1N + O (water),reverse of the addition of water to the C≡N bond,103,55
Cc1ncc(Cl)nc1C#N + O=CO (formic acid) ⇌ N#Cc1nc(Cl)cnc1C(=O)O + C (methane),reverse of the exchange of groups with methane,2,14
N#Cc1nc(Cl)c([N+](=O)[O-])nc1C(=O)O + O (water) ⇌ N#Cc1nc(Cl)cnc1C(=O)O + O[N+](=O)[O-] (nitric acid),reverse of the nitration of the aromatic ring with nitric acid,74,70
NC(=O)c1nc(Cl)cnc1C(=O)O ⇌ N#Cc1nc(Cl)cnc1C(=O)O + O (water),reverse of the addition of water to the C≡N bond,99,52
N#Cc1cncc(Cl)n1 + O=C=O (carbon dioxide) ⇌ N#Cc1nc(Cl)cnc1C(=O)O,reverse of the loss of carbon dioxide,45,91
NC(=O)c1nc(F)no1 ⇌ N#Cc1nc(F)no1 + O (water),reverse of the addition of water to the C≡N bond,111,65
C#N (hydrogen cyanide) + Cc1nc(F)no1 ⇌ N#Cc1nc(F)no1 + C (methane),reverse of the exchange of groups with methane,33,37
NNc1csc(C(N)=O)n1 ⇌ N#Cc1nc(NN)cs1 + O (water),reverse of the addition of water to the C≡N bond,103,57
C#N (hydrogen cyanide) + Cc1nc(NN)cs1 ⇌ N#Cc1nc(NN)cs1 + C (methane),reverse of the exchange of groups with methane,-9,-5
N#Cc1nc(NN)c([N+](=O)[O-])s1 + O (water) ⇌ N#Cc1nc(NN)cs1 + O[N+](=O)[O-] (nitric acid),reverse of the nitration of the aromatic ring with nitric acid,112,108
N#Cc1nc(NN)c(Cl)s1 + Cl (hydrogen chloride) ⇌ N#Cc1nc(NN)cs1 + ClCl (chlorine),reverse of the chlorination of the aromatic ring,97,97
C#N (hydrogen cyanide) + Cc1nc(NOCB(O)OC=O)nc([N+](=O)[O-])n1 ⇌ N#Cc1nc(NOCB(O)OC=O)nc([N+](=O)[O-])n1 + C (methane),reverse of the exchange of groups with methane,21,25
N#Cc1nc(N)nc(NOCB(O)OC=O)n1 + 2 O (water) ⇌ N#Cc1nc(NOCB(O)OC=O)nc([N+](=O)[O-])n1 + 3 [H][H] (hydrogen),reverse of the reduction of the nitro group with hydrogen,569,555
N#Cc1nc(NOCB(O)OC(=O)O)nc([N+](=O)[O-])n1 + O (water) ⇌ N#Cc1nc(NOCB(O)OC=O)nc([N+](=O)[O-])n1 + OO (hydrogen peroxide),reverse of the oxidation of the C(=O)-H group with hydrogen peroxide,348,341
NC(=O)c1nc(NOCB(O)OC=O)nc([N+](=O)[O-])n1 ⇌ N#Cc1nc(NOCB(O)OC=O)nc([N+](=O)[O-])n1 + O (water),reverse of the addition of water to the C≡N bond,100,53
NC(=O)c1nc(O)nc(NOCCO)n1 ⇌ N#Cc1nc(O)nc(NOCCO)n1 + O (water),reverse of the addition of water to the C≡N bond,103,55
N#Cc1nc(O)nc(NOC(Cl)CO)n1 + Cl (hydrogen chloride) ⇌ N#Cc1nc(O)nc(NOCCO)n1 + ClCl (chlorine),reverse of the chlorination of a saturated carbon,134,131
CCO (ethanol) + CONc1nc(O)nc(C#N)n1 ⇌ N#Cc1nc(O)nc(NOCCO)n1 + C (methane),reverse of the exchange of groups with methane,-35,-20
N#Cc1nc(O)nc(NOCC=O)n1 + [H][H] (hydrogen) ⇌ N#Cc1nc(O)nc(NOCCO)n1,reverse of the loss of hydrogen from the alcohol,-94,-54
C#N (hydrogen cyanide) + Cc1c(C#N)nc(OC(F)(F)F)nc1C(N)=O ⇌ N#Cc1nc(OC(F)(F)F)nc(C(N)=O)c1C#N + C (methane),reverse of the exchange of groups with methane,8,10
Cc1nc(OC(F)(F)F)nc(C#N)c1C#N + NC=O (formamide) ⇌ N#Cc1nc(OC(F)(F)F)nc(C(N)=O)c1C#N + C (methane),reverse of the exchange of groups with methane,-8,6
N#Cc1c(C(N)=O)nc(OC(F)(F)F)nc1C(N)=O ⇌ N#Cc1nc(OC(F)(F)F)nc(C(N)=O)c1C#N + O (water),reverse of the addition of water to the C≡N bond,99,50
N (ammonia) + N#Cc1nc(OC(F)(F)F)nc(C(=O)O)c1C#N ⇌ N#Cc1nc(OC(F)(F)F)nc(C(N)=O)c1C#N + O (water),reverse of the hydrolysis of the C(=O)-N bond,-29,-29
N#Cc1[nH]cnc1C(N)=O ⇌ N#Cc1nc[nH]c1C#N + O (water),reverse of the addition of water to the C≡N bond,101,54
N#Cc1nc(Cl)[nH]c1C#N + Cl (hydrogen chloride) ⇌ N#Cc1nc[nH]c1C#N + ClCl (chlorine),reverse of the chlorination of the aromatic ring,106,104
N#Cc1nc[nH]c1C(N)=O ⇌ N#Cc1nc[nH]c1C#N + O (water),reverse of the addition of water to the C≡N bond,115,67
N#Cc1ncc(N(C(=O)O)C(=O)CF)cn1 + O (water) ⇌ N#Cc1ncc(N(C=O)C(=O)CF)cn1 + OO (hydrogen peroxide),reverse of the oxidation of the C(=O)-H group with hydrogen peroxide,339,332
CCF + N#Cc1ncc(N(C=O)C=O)cn1 ⇌ N#Cc1ncc(N(C=O)C(=O)CF)cn1 + C (methane),reverse of the exchange of groups with methane,-3,3
NC(=O)c1ncc(N(C=O)C(=O)CF)cn1 ⇌ N#Cc1ncc(N(C=O)C(=O)CF)cn1 + O (water),reverse of the addition of water to the C≡N bond,95,48
N#Cc1ncc(N(C=O)C(=O)CF)c(Cl)n1 + Cl (hydrogen chloride) ⇌ N#Cc1ncc(N(C=O)C(=O)CF)cn1 + ClCl (chlorine),reverse of the chlorination of the aromatic ring,125,121
N#Cc1nnc(N)c(Cl)n1 + Cl (hydrogen chloride) ⇌ N#Cc1ncc(N)nn1 + ClCl (chlorine),reverse of the chlorination of the aromatic ring,130,128
NC(=O)c1ncc(N)nn1 ⇌ N#Cc1ncc(N)nn1 + O (water),reverse of the addition of water to the C≡N bond,96,49
C#N (hydrogen cyanide) + Cc1ncc(N)nn1 ⇌ N#Cc1ncc(N)nn1 + C (methane),reverse of the exchange of groups with methane,-3,0
N#Cc1nnc(N)c([N+](=O)[O-])n1 + O (water) ⇌ N#Cc1ncc(N)nn1 + O[N+](=O)[O-] (nitric acid),reverse of the nitration of the aromatic ring with nitric acid,105,99